Computed isomers of C8H11N2OPS (isolated molecules, 298.15 K, machine-learned potential, ±2 kJ/mol)

{"isomer": "Cc1nc(C#CO)c(SP(C)C)[nH]1", "relative_enthalpy_kj_per_mol": 0}
{"isomer": "C=Cc1csnc1/C(=N\\O)P(C)C", "relative_enthalpy_kj_per_mol": 85}